Computed conformers of CC#CCC(=O)CCN (isolated molecules, atoms numbered as in the SMILES, hydrogens last, from a machine-learned potential, ±0.4 kJ/mol)

conformer: shape | ΔE (kJ/mol)
1: C3-C4-C5-O6 -139°; C4-C5-C7-C8 171°; C5-C7-C8-N9 -65°; C7-C8-N9-H19 75° | 0.00
2: C3-C4-C5-O6 148°; C4-C5-C7-C8 -173°; C5-C7-C8-N9 -69°; C7-C8-N9-H19 -172° | 1.21
3: C3-C4-C5-O6 -134°; C4-C5-C7-C8 50°; C5-C7-C8-N9 52°; C7-C8-N9-H19 179° | 3.13
4: C3-C4-C5-O6 140°; C4-C5-C7-C8 -178°; C5-C7-C8-N9 -67°; C7-C8-N9-H19 60° | 3.99
5: C3-C4-C5-O6 -9°; C4-C5-C7-C8 171°; C5-C7-C8-N9 -65°; C7-C8-N9-H19 74° | 4.54